Distorted molecules: computed forces (eV/Å, ±0.009) and positions (Å); atoms in the order of the SMILES, hydrogens last

# CO/N=C\C=C\C(C)C

Energy above the relaxed shape: 0.369 eV

{"atoms": ["C", "O", "N", "C", "C", "C", "C", "C", "C", "H", "H", "H", "H", "H", "H", "H", "H", "H", "H", "H", "H", "H"],
 "forces": [[-0.036, -0.013, -0.013], [-0.013, 0.011, -0.002], [-0.008, 0.026, 0.018], [0.054, -0.051, -0.017], [-0.176, -0.037, -0.03], [-5.945, -0.981, -1.162], [-0.15, -0.013, 0.019], [-0.02, 0.013, -0.004], [0.005, -0.007, 0.003], [0.006, -0.002, 0.002], [0.005, 0.005, 0.001], [0.03, 0.003, 0.008], [-0.02, 0.008, 0.002], [-0.001, 0.023, 0.006], [6.232, 1.029, 1.205], [0.002, -0.023, -0.019], [0.013, -0.011, 0.006], [0.006, 0.001, -0.015], [0.008, 0.009, 0.01], [-0.004, 0.005, -0.002], [0.007, 0.003, 0.001], [0.004, 0.0, -0.012]],
 "positions": [[-2.489, 3.505, 1.502], [-1.738, 2.393, 1.042], [-0.392, 2.646, 1.306], [0.358, 1.686, 0.901], [-0.053, 0.462, 0.237], [0.841, -0.463, -0.136], [0.512, -1.745, -0.832], [0.939, -2.939, 0.023], [1.194, -1.798, -2.198], [-2.357, 3.641, 2.575], [-2.192, 4.412, 0.979], [-3.527, 3.271, 1.281], [1.413, 1.849, 1.093], [-1.108, 0.319, 0.051], [1.77, -0.309, 0.043], [-0.57, -1.786, -0.975], [2.016, -2.912, 0.2], [0.437, -2.933, 0.989], [0.706, -3.875, -0.484], [0.882, -0.967, -2.828], [0.955, -2.73, -2.71], [2.278, -1.747, -2.082]]}

# C#CC/C(=C\C=C)C(=O)[S@@](C)=O

Energy above the relaxed shape: 10.491 eV

{"atoms": ["C", "C", "C", "C", "C", "C", "C", "C", "O", "S", "C", "O", "H", "H", "H", "H", "H", "H", "H", "H", "H", "H"],
 "forces": [[-1.34, -0.147, 0.11], [14.74, 2.297, -1.011], [-7.779, 8.676, 2.025], [-0.179, 1.556, 5.653], [-5.619, 6.774, -7.572], [5.003, -11.826, -6.309], [-3.089, 8.847, 7.192], [-0.949, -7.512, -20.342], [2.697, 6.306, 20.099], [-0.943, 1.198, 3.133], [-2.251, -0.996, -18.541], [0.374, -0.456, -1.816], [-4.205, -0.874, 0.601], [0.787, -0.475, -0.355], [-2.801, -8.744, -1.076], [1.737, -2.343, 3.062], [-1.107, 1.838, -1.431], [0.866, -1.188, -0.269], [1.914, -3.847, -1.283], [0.586, 2.467, 15.348], [1.517, -1.451, 1.904], [0.046, -0.1, 0.877]],
 "positions": [[2.951, -0.835, 1.511], [1.703, -1.068, 1.656], [0.445, -1.292, 1.684], [-0.355, -0.41, 0.627], [-0.381, -0.837, -0.548], [0.15, -1.779, -1.234], [0.0, -2.378, -2.709], [-1.042, 0.909, 1.173], [-0.818, 1.114, 2.174], [-1.91, 2.08, -0.081], [-0.615, 3.374, 0.134], [-2.154, 1.639, -1.438], [4.153, -0.587, 1.357], [-0.053, -0.905, 2.623], [0.093, -2.138, 1.588], [-1.083, 0.039, -1.565], [0.785, -2.585, -0.586], [-0.709, -1.686, -3.23], [0.389, -3.231, -2.998], [-0.628, 3.478, 0.986], [-1.193, 4.219, -0.507], [0.272, 3.155, -0.473]]}